Conformers (computed, isolated molecules, atoms numbered as in the SMILES, hydrogens last, from a machine-learned potential, ±0.1 kcal/mol):

C=C[C@@H](S)O/C=C\CF:

conformer  shape                                                                                       ΔE (kcal/mol)
1          C1-C2-C3-S4 113°; C2-C3-S4-H14 54°; C2-C3-O5-C6 168°; C3-O5-C6-C7 -166°; C6-C7-C8-F9 122°   0.00
2          C1-C2-C3-S4 111°; C2-C3-S4-H14 56°; C2-C3-O5-C6 171°; C3-O5-C6-C7 180°; C6-C7-C8-F9 -121°   0.03
3          C1-C2-C3-S4 15°; C2-C3-S4-H14 56°; C2-C3-O5-C6 164°; C3-O5-C6-C7 -170°; C6-C7-C8-F9 118°    0.04
4          C1-C2-C3-S4 17°; C2-C3-S4-H14 -170°; C2-C3-O5-C6 -58°; C3-O5-C6-C7 170°; C6-C7-C8-F9 -122°  0.26
5          C1-C2-C3-S4 116°; C2-C3-S4-H14 180°; C2-C3-O5-C6 70°; C3-O5-C6-C7 -167°; C6-C7-C8-F9 127°   1.13

18
C=C[C@@H](S)O/C=C\CF conformer 1, 0.00 kcal/mol
C -1.4876 2.4771 1.3886
C -1.3556 1.1576 1.2917
C -0.0336 0.4737 1.2322
S 0.2769 -0.5301 2.7233
O -0.0169 -0.2977 0.0436
C 1.2032 -0.7917 -0.3120
C 1.4308 -1.2956 -1.5238
C 0.4126 -1.3489 -2.6045
F 0.8800 -0.6622 -3.7256
H -0.6236 3.1271 1.4192
H -2.4613 2.9392 1.4461
H -2.2208 0.5066 1.2552
H 0.7772 1.2056 1.2212
H -0.8572 -1.2345 2.6278
H 1.9594 -0.7798 0.4625
H 2.4147 -1.6912 -1.7277
H 0.2203 -2.3724 -2.9248
H -0.5185 -0.8827 -2.2929

18
C=C[C@@H](S)O/C=C\CF conformer 2, 0.03 kcal/mol
C -0.6164 0.0481 3.2523
C -0.8568 -0.3830 2.0177
C 0.2235 -0.7434 1.0570
S 0.2801 -2.5383 0.7364
O 0.0065 0.0151 -0.1190
C 1.0067 -0.0392 -1.0433
C 0.9354 0.6197 -2.1985
C -0.2248 1.4514 -2.6108
F -0.7608 0.9587 -3.8013
H -1.4228 0.2818 3.9310
H 0.3945 0.1689 3.6178
H -1.8685 -0.5019 1.6496
H 1.2046 -0.5141 1.4807
H -0.9981 -2.6330 0.3501
H 1.8631 -0.6456 -0.7779
H 1.7729 0.5383 -2.8754
H 0.0715 2.4815 -2.8064
H -1.0105 1.4350 -1.8599

18
C=C[C@@H](S)O/C=C\CF conformer 3, 0.04 kcal/mol
C 2.2441 -1.7261 1.8024
C 1.7531 -0.8495 0.9320
C 0.6553 -1.1023 -0.0569
S -0.3269 -2.5982 0.2290
O -0.1313 0.0803 -0.0738
C -0.9703 0.2057 -1.1400
C -1.6184 1.3406 -1.3973
C -1.4842 2.5764 -0.5838
F -0.9710 3.6073 -1.3733
H 1.8546 -2.7309 1.8772
H 3.0604 -1.4487 2.4523
H 2.1638 0.1509 0.8682
H 1.0854 -1.2594 -1.0518
H -0.6855 -2.2710 1.4765
H -1.0981 -0.6828 -1.7449
H -2.2763 1.3589 -2.2536
H -2.4496 2.9200 -0.2139
H -0.8050 2.4287 0.2517

18
C=C[C@@H](S)O/C=C\CF conformer 4, 0.26 kcal/mol
C -1.1569 2.0503 -2.0205
C -0.4132 1.6657 -0.9864
C -0.9157 1.1048 0.3123
S -2.6365 0.5338 0.1601
O -0.0427 0.0975 0.8056
C 0.1635 -0.9613 -0.0306
C 1.1025 -1.8740 0.2127
C 2.0248 -1.8304 1.3766
F 3.3480 -1.8250 0.9311
H -0.6929 2.4653 -2.9029
H -2.2353 1.9721 -2.0135
H 0.6660 1.7606 -1.0232
H -0.8857 1.8696 1.0845
H -2.8003 0.3436 1.4731
H -0.5022 -1.0285 -0.8811
H 1.1920 -2.6995 -0.4781
H 1.9139 -2.7109 2.0092
H 1.8705 -0.9335 1.9712

CO/C(C)=N\Cc1ccc(Cl)cc1:

conformer  shape                                                ΔE (kcal/mol)
1          C1-O2-C3-C4 -6°; C3-N5-C6-C7 -179°; N5-C6-C7-C8 -7°  0.00
2          C1-O2-C3-C4 -1°; C3-N5-C6-C7 82°; N5-C6-C7-C8 -118°  0.37

C=CC/C=C\C(=O)CN(C)C:

conformer  shape                                                                                       ΔE (kcal/mol)
1          C1-C2-C3-C4 -113°; C2-C3-C4-C5 -91°; C4-C5-C6-O7 17°; C5-C6-C8-N9 42°; C6-C8-N9-C10 68°     0.00
2          C1-C2-C3-C4 112°; C2-C3-C4-C5 89°; C4-C5-C6-O7 -15°; C5-C6-C8-N9 44°; C6-C8-N9-C10 67°      0.16
3          C1-C2-C3-C4 -14°; C2-C3-C4-C5 120°; C4-C5-C6-O7 22°; C5-C6-C8-N9 43°; C6-C8-N9-C10 -171°    0.50
4          C1-C2-C3-C4 120°; C2-C3-C4-C5 -128°; C4-C5-C6-O7 -20°; C5-C6-C8-N9 -40°; C6-C8-N9-C10 -67°  0.68
5          C1-C2-C3-C4 -114°; C2-C3-C4-C5 86°; C4-C5-C6-O7 12°; C5-C6-C8-N9 46°; C6-C8-N9-C10 -172°    0.78

CC(=O)CCC(O)(O)O:

conformer  shape                                                                                                                          ΔE (kcal/mol)
1          C1-C2-C4-C5 -170°; C2-C4-C5-C6 -70°; C4-C5-C6-O7 -41°; C5-C6-O7-H17 -174°; C5-C6-O8-H18 -113°; hydrogen bond O9-H···O3 1.79 Å  0.00
2          C1-C2-C4-C5 173°; C2-C4-C5-C6 69°; C4-C5-C6-O7 157°; C5-C6-O7-H17 112°; C5-C6-O8-H18 173°; hydrogen bond O9-H···O3 1.80 Å      0.05
3          C1-C2-C4-C5 166°; C2-C4-C5-C6 84°; C4-C5-C6-O7 -174°; C5-C6-O7-H17 -176°; C5-C6-O8-H18 -27°; hydrogen bond O8-H···O3 1.90 Å    1.03
4          C1-C2-C4-C5 171°; C2-C4-C5-C6 85°; C4-C5-C6-O7 -57°; C5-C6-O7-H17 -21°; C5-C6-O8-H18 163°; hydrogen bond O7-H···O3 1.91 Å      1.68
5          C1-C2-C4-C5 86°; C2-C4-C5-C6 46°; C4-C5-C6-O7 -79°; C5-C6-O7-H17 -180°; C5-C6-O8-H18 -67°; hydrogen bond O8-H···O3 1.96 Å      2.45

19
CC(=O)CCC(O)(O)O conformer 1, 0.00 kcal/mol
C 0.1920 0.4434 2.8820
C 0.2626 0.5554 1.3846
O 0.2326 1.6429 0.8385
C 0.3638 -0.7408 0.6235
C 0.6815 -0.6414 -0.8617
C -0.4224 -0.0657 -1.7467
O -1.6255 -0.6033 -1.2883
O -0.2260 -0.4669 -3.0741
O -0.4525 1.3237 -1.7773
H 0.0424 1.4236 3.3223
H 1.1152 0.0047 3.2608
H -0.6209 -0.2247 3.1655
H 1.1230 -1.3485 1.1220
H -0.5820 -1.2678 0.7697
H 1.5809 -0.0498 -1.0310
H 0.8737 -1.6452 -1.2357
H -2.3029 -0.3149 -1.9066
H -0.0117 0.3333 -3.5594
H -0.2239 1.6420 -0.8884

19
CC(=O)CCC(O)(O)O conformer 2, 0.05 kcal/mol
C -0.1993 2.4824 1.5049
C -0.2965 1.4143 0.4509
O -0.2396 1.6985 -0.7313
C -0.4500 -0.0007 0.9451
C -0.7046 -1.0692 -0.1085
C 0.4620 -1.3714 -1.0481
O 0.3202 -2.6528 -1.5949
O 1.6201 -1.3438 -0.2708
O 0.5437 -0.5089 -2.1360
H -0.1690 3.4618 1.0391
H 0.7078 2.3258 2.0894
H -1.0413 2.4171 2.1929
H 0.4512 -0.2416 1.5131
H -1.2677 0.0005 1.6703
H -0.9293 -2.0027 0.4039
H -1.5672 -0.8150 -0.7239
H 0.1411 -2.5201 -2.5289
H 2.3339 -1.6496 -0.8377
H 0.2846 0.3755 -1.8295

19
CC(=O)CCC(O)(O)O conformer 3, 1.03 kcal/mol
C -1.1433 -2.6298 -0.5842
C -0.2324 -1.4352 -0.5303
O 0.5493 -1.1969 -1.4309
C -0.3360 -0.5651 0.7008
C 0.8003 0.4287 0.8733
C 0.6090 1.7267 0.1051
O 1.7895 2.4398 0.2798
O 0.3097 1.5443 -1.2451
O -0.4657 2.4578 0.6341
H -1.1169 -3.0761 -1.5728
H -2.1612 -2.3422 -0.3227
H -0.8156 -3.3619 0.1549
H -1.2991 -0.0477 0.6591
H -0.4006 -1.2290 1.5654
H 1.7455 -0.0138 0.5610
H 0.8942 0.7088 1.9202
H 1.6655 3.2947 -0.1418
H 0.6812 0.6970 -1.5302
H -1.0736 2.6000 -0.0955

19
CC(=O)CCC(O)(O)O conformer 4, 1.68 kcal/mol
C 0.5712 2.8075 -0.7045
C 0.0204 1.5882 -0.0201
O -1.0619 1.6092 0.5340
C 0.8803 0.3460 -0.0625
C 0.3864 -0.7904 0.8182
C -0.6673 -1.6561 0.1402
O -1.7715 -0.9471 -0.2858
O -1.0200 -2.6440 1.0690
O -0.1685 -2.2600 -1.0257
H 0.7358 2.5879 -1.7597
H -0.1219 3.6361 -0.6038
H 1.5372 3.0730 -0.2760
H 1.8922 0.6442 0.2194
H 0.9437 0.0199 -1.1045
H 1.2152 -1.4455 1.0826
H -0.0326 -0.4023 1.7461
H -1.8155 -0.1215 0.2159
H -1.8506 -3.0152 0.7558
H 0.3274 -3.0301 -0.7384

CC(=O)NCC[C@@H](CC(F)(F)F)C(=O)O:

conformer  shape                                                                                                                      ΔE (kcal/mol)
1          C1-C2-N4-C5 177°; C2-N4-C5-C6 -77°; N4-C5-C6-C7 -51°; C5-C6-C7-C8 -176°; C6-C7-C8-C9 -167°                                 0.00
2          C1-C2-N4-C5 175°; C2-N4-C5-C6 -79°; N4-C5-C6-C7 -56°; C5-C6-C7-C8 -176°; C6-C7-C8-C9 -73°                                  2.03
3          C1-C2-N4-C5 -178°; C2-N4-C5-C6 128°; N4-C5-C6-C7 -56°; C5-C6-C7-C8 -172°; C6-C7-C8-C9 -166°                                2.11
4          C1-C2-N4-C5 -178°; C2-N4-C5-C6 -96°; N4-C5-C6-C7 63°; C5-C6-C7-C8 161°; C6-C7-C8-C9 -79°; hydrogen bond O15-H···O3 1.98 Å  2.13
5          C1-C2-N4-C5 180°; C2-N4-C5-C6 76°; N4-C5-C6-C7 -177°; C5-C6-C7-C8 175°; C6-C7-C8-C9 -170°                                  2.40

CC(=O)[C@@H]1CCC[C@@H](Br)O1:

conformer  shape                                                   ΔE (kcal/mol)
1          C1-C2-C4-C5 149°; C2 on C4 equatorial; Br9 on C8 axial  0.00
2          C1-C2-C4-C5 -85°; C2 on C4 equatorial; Br9 on C8 axial  2.69
3          C1-C2-C4-C5 153°                                        4.19
4          C1-C2-C4-C5 166°; C2 on C4 axial; Br9 on C8 equatorial  4.79